**Conformers (computed, isolated molecules, atoms numbered as in the SMILES, hydrogens last, from a machine-learned potential, ±0.004 eV)**

c1cc2n[nH]nc2c2c1CCCCC2:

conformer,shape,ΔE (eV)
1,differs in other angles,0.000
2,differs in other angles,0.116
3,differs in other angles,0.134

c1cc2nc(CNc3nnc[nH]3)cnc2nn1:

conformer,shape,ΔE (eV)
1,N4-C5-C6-N7 -46°; C5-C6-N7-C8 -67°; C6-N7-C8-N9 -6°,0.000
2,N4-C5-C6-N7 15°; C5-C6-N7-C8 -162°; C6-N7-C8-N9 -8°,0.019
3,N4-C5-C6-N7 -93°; C5-C6-N7-C8 89°; C6-N7-C8-N9 150°; hydrogen bond N12-H···N4 2.11 Å,0.044

c1cc2nc(Cc3nnno3)ccc2cn1:

conformer,shape,ΔE (eV)
1,N4-C5-C6-C7 122°; C5-C6-C7-N8 97°,0.000
2,N4-C5-C6-C7 -115°; C5-C6-C7-N8 -3°,0.030
3,N4-C5-C6-C7 107°; C5-C6-C7-N8 36°,0.033

c1cc2nc(OC[C@H]3CCOC3)ccc2nn1:

conformer,shape,ΔE (eV)
1,N4-C5-O6-C7 0°; C5-O6-C7-C8 177°; O6-C7-C8-C9 179°,0.000
2,N4-C5-O6-C7 1°; C5-O6-C7-C8 80°; O6-C7-C8-C9 59°,0.034
3,N4-C5-O6-C7 -1°; C5-O6-C7-C8 -179°; O6-C7-C8-C9 -179°,0.039
4,N4-C5-O6-C7 -1°; C5-O6-C7-C8 -82°; O6-C7-C8-C9 -174°,0.050
5,N4-C5-O6-C7 -1°; C5-O6-C7-C8 180°; O6-C7-C8-C9 -57°,0.066

c1cc2nc3c(nc2cn1)CSCC3:

conformer,shape,ΔE (eV)
1,differs in other angles,0.000
2,differs in other angles,0.027

c1cc2ncc(CCCc3ncnc4cnnnc34)nc2nn1:

conformer,shape,ΔE (eV)
1,C5-C6-C7-C8 147°; C6-C7-C8-C9 -72°; C7-C8-C9-C10 67°; C8-C9-C10-N11 -100°,0.000
2,C5-C6-C7-C8 155°; C6-C7-C8-C9 -67°; C7-C8-C9-C10 94°; C8-C9-C10-N11 76°,0.006
3,C5-C6-C7-C8 -75°; C6-C7-C8-C9 -41°; C7-C8-C9-C10 -52°; C8-C9-C10-N11 -40°,0.035
4,C5-C6-C7-C8 66°; C6-C7-C8-C9 85°; C7-C8-C9-C10 -49°; C8-C9-C10-N11 115°,0.088